# Calculated geometry and vibrations (gas phase, Å, at the energy minimum)

## O=C(/C=C\c1cccs1)OCCl, C8H7ClO2S

Frequencies (harmonic, cm-1): 22, 36, 77, 80, 142, 187, 193, 256, 340, 388, 433, 492, 556, 580, 597, 686, 720, 728, 755, 759, 792, 830, 878, 879, 942, 946, 1006, 1031, 1058, 1073, 1095, 1143, 1172, 1247, 1299, 1310, 1374, 1403, 1443, 1478, 1491, 1556, 1658, 1788, 3125, 3141, 3207, 3209, 3222, 3254, 3274
Zero-point energy: 3.679 eV
Entropy at 298.15 K (vibrations below 60 cm^-1 counted as 60): 450.9 J/(mol K)
Rotational constants (GHz): 2.106, 0.275, 0.254

19
O=C(/C=C\c1cccs1)OCCl C8H7ClO2S
H -1.231 2.421 -0.236
C -2.523 -0.408 -3.031
H -3.205 -0.538 -3.855
C 0.193 1.406 0.821
O 1.110 -0.818 0.714
H 0.337 2.294 1.418
C 2.696 -0.333 2.742
H -0.176 -1.371 -0.859
S -2.423 1.085 -2.225
C -1.205 0.505 -1.138
H 3.047 -0.984 1.951
O 1.849 0.664 2.243
Cl 1.854 -1.358 3.929
C -0.907 -0.814 -1.417
C -0.733 1.460 -0.161
H -1.571 -2.339 -2.862
H 3.499 0.172 3.263
C 1.050 0.282 1.198
C -1.661 -1.328 -2.496

## C=C[C@H]1CCO[C@H]2NCCC[C@H](NC)[C@H]2O1, C12H22N2O2

Frequencies (harmonic, cm-1): 38, 75, 89, 110, 128, 140, 167, 214, 230, 250, 273, 280, 305, 320, 340, 361, 392, 418, 443, 454, 510, 524, 535, 576, 604, 667, 739, 793, 818, 826, 860, 872, 883, 917, 935, 951, 956, 990, 999, 1006, 1018, 1022, 1052, 1066, 1084, 1109, 1124, 1138, 1146, 1162, 1170, 1175, 1193, 1206, 1226, 1239, 1254, 1272, 1286, 1297, 1317, 1327, 1338, 1344, 1358, 1361, 1380, 1390, 1398, 1399, 1408, 1414, 1423, 1436, 1450, 1458, 1466, 1484, 1489, 1495, 1500, 1504, 1507, 1513, 1532, 1695, 2874, 2936, 2942, 2967, 2998, 3009, 3017, 3032, 3034, 3066, 3078, 3078, 3082, 3087, 3090, 3095, 3122, 3151, 3164, 3254, 3527, 3554
Zero-point energy: 9.285 eV
Entropy at 298.15 K (vibrations below 60 cm^-1 counted as 60): 511.0 J/(mol K)
Rotational constants (GHz): 0.699, 0.451, 0.325

38
C=C[C@H]1CCO[C@H]2NCCC[C@H](NC)[C@H]2O1 C12H22N2O2
H -1.121 3.493 -0.618
C -1.385 2.766 1.388
H 0.477 -1.192 2.233
C 2.076 0.049 2.348
H 1.350 0.140 -2.543
H 1.659 -1.754 -0.771
C -0.445 -3.918 0.282
N -1.812 1.489 -0.684
C 0.611 -2.023 -0.975
H -0.538 -4.976 0.477
H 1.064 -2.349 -3.046
C -0.153 0.532 1.399
H 0.177 1.897 -1.226
H -1.315 3.791 1.758
H 1.254 0.190 -0.197
C 0.403 -0.319 -2.852
H 2.552 -0.538 3.131
H -2.802 3.228 -0.149
C -1.797 2.814 -0.075
H 0.334 -0.229 -3.935
O -0.698 0.407 -2.333
H 2.268 1.099 2.562
H -1.187 0.222 1.559
O -0.223 -1.233 -0.151
H -2.172 2.268 1.958
C 0.420 -3.466 -0.623
C -0.499 1.032 -1.086
C 0.338 -1.783 -2.455
H 2.571 -0.195 1.399
C 0.170 0.122 -0.040
C -0.068 2.040 1.655
H 0.742 2.498 1.078
N 0.644 -0.205 2.379
H -2.385 1.489 -1.516
H -0.657 -2.158 -2.697
H -1.076 -3.237 0.833
H 0.186 2.168 2.708
H 1.040 -4.161 -1.179

## C=C[C@H]1CCO[C@H]2NCCC[C@H](NC)[C@@H]2O1, C12H22N2O2

Frequencies (harmonic, cm-1): 56, 78, 84, 116, 133, 150, 178, 214, 223, 246, 281, 291, 308, 318, 334, 351, 380, 439, 449, 493, 530, 538, 568, 587, 633, 674, 716, 744, 802, 829, 842, 854, 890, 896, 927, 945, 954, 967, 992, 1012, 1032, 1038, 1047, 1078, 1085, 1090, 1096, 1108, 1133, 1142, 1161, 1172, 1175, 1186, 1212, 1243, 1256, 1258, 1288, 1301, 1317, 1330, 1342, 1363, 1367, 1373, 1380, 1382, 1393, 1396, 1409, 1410, 1423, 1437, 1451, 1460, 1485, 1489, 1497, 1500, 1504, 1512, 1515, 1528, 1530, 1691, 2919, 2961, 2997, 3026, 3029, 3036, 3041, 3046, 3053, 3072, 3077, 3079, 3092, 3098, 3100, 3109, 3124, 3142, 3156, 3240, 3528, 3533
Zero-point energy: 9.303 eV
Entropy at 298.15 K (vibrations below 60 cm^-1 counted as 60): 508.2 J/(mol K)
Rotational constants (GHz): 0.781, 0.419, 0.346

38
C=C[C@H]1CCO[C@H]2NCCC[C@H](NC)[C@@H]2O1 C12H22N2O2
C 0.132 -0.176 -0.127
H -2.394 2.006 -0.542
H 3.182 -2.214 1.922
C 3.414 -1.718 0.990
C 2.561 -1.690 -0.033
C 0.673 -2.890 1.215
H -0.513 1.097 -3.876
C -0.122 0.818 -1.262
O -1.080 -1.311 1.689
H -2.192 0.524 -3.881
H -0.090 -2.308 3.135
H 1.278 -3.163 -0.810
C -0.292 2.273 -0.799
H -1.940 -0.023 0.460
H -0.151 -3.568 0.994
H 1.456 -3.479 1.696
H -1.797 2.065 -3.137
N -0.752 1.037 1.784
H -0.244 2.902 -1.689
H 4.382 -1.245 0.914
H -2.555 2.080 1.820
H -1.169 -0.626 -2.177
H -1.107 3.050 1.996
H 0.229 1.282 1.807
H 0.866 -1.048 2.370
H 1.081 0.099 0.350
H -1.843 3.622 -0.150
C -1.594 2.564 -0.054
H 2.847 -1.175 -0.945
C -1.540 2.216 1.442
H 0.784 0.787 -1.890
C 0.137 -1.841 2.177
O 0.272 -1.452 -0.734
H 0.575 2.551 -0.193
N -1.282 0.367 -2.017
C -0.970 -0.120 0.945
C 1.202 -2.336 -0.100
C -1.442 1.046 -3.291

## O=C(O)C[C@H]1C(=O)N[C@@H]1[SiH3], C5H9NO3Si

Frequencies (harmonic, cm-1): 41, 52, 71, 94, 134, 186, 212, 234, 294, 378, 461, 511, 526, 561, 634, 644, 664, 697, 748, 804, 893, 904, 931, 954, 963, 967, 1001, 1038, 1131, 1161, 1170, 1203, 1209, 1264, 1292, 1308, 1361, 1384, 1433, 1463, 1810, 1847, 2243, 2256, 2282, 3035, 3054, 3092, 3106, 3618, 3770
Zero-point energy: 3.787 eV
Entropy at 298.15 K (vibrations below 60 cm^-1 counted as 60): 441.4 J/(mol K)
Rotational constants (GHz): 1.403, 0.852, 0.568

19
O=C(O)C[C@H]1C(=O)N[C@@H]1[SiH3] C5H9NO3Si
C -1.503 1.051 -1.291
H -0.705 0.405 1.267
H 1.703 1.110 2.291
C -0.217 -1.726 1.099
H -1.266 -1.049 -1.376
Si 2.145 0.936 0.893
C -0.472 -0.333 0.500
O -0.884 -2.541 1.680
N 1.091 -1.696 0.706
H 1.850 -2.336 0.874
H 2.081 2.212 0.164
H -2.370 1.998 -2.644
H 1.160 -0.391 -0.994
C 1.032 -0.353 0.091
H 3.535 0.430 0.887
O -2.429 1.112 -2.265
C -1.484 -0.293 -0.618
O -0.781 1.974 -1.017
H -2.486 -0.512 -0.246

## COC(CC(C)C)(OC)c1ccc(C#N)cc1, C14H19NO2

Frequencies (harmonic, cm-1): 39, 46, 53, 95, 104, 114, 129, 148, 155, 168, 194, 235, 238, 258, 272, 283, 309, 330, 348, 369, 409, 421, 435, 468, 476, 540, 554, 562, 652, 660, 694, 758, 794, 834, 860, 863, 872, 933, 958, 977, 980, 988, 998, 1012, 1040, 1090, 1109, 1127, 1149, 1162, 1176, 1187, 1189, 1198, 1207, 1218, 1223, 1226, 1264, 1317, 1321, 1329, 1336, 1375, 1398, 1405, 1422, 1432, 1469, 1475, 1482, 1496, 1498, 1499, 1508, 1513, 1518, 1521, 1531, 1544, 1612, 1659, 2280, 3025, 3026, 3031, 3032, 3038, 3046, 3089, 3096, 3100, 3102, 3112, 3112, 3131, 3145, 3150, 3192, 3203, 3210, 3228
Zero-point energy: 8.317 eV
Entropy at 298.15 K (vibrations below 60 cm^-1 counted as 60): 563.7 J/(mol K)
Rotational constants (GHz): 0.696, 0.304, 0.259

36
COC(CC(C)C)(OC)c1ccc(C#N)cc1 C14H19NO2
H -0.882 3.308 -1.345
C -2.112 -2.291 0.236
H -0.883 2.725 -3.011
H -3.402 0.014 2.369
H -2.390 -3.204 -0.268
H 2.099 -0.106 3.554
H 0.621 3.264 -2.267
C -0.316 2.737 -2.081
H 3.081 0.155 -1.237
C 0.676 0.526 -2.681
H 0.228 2.087 0.392
C -0.042 1.317 -1.593
H -1.134 0.965 2.067
H 2.352 -1.297 2.258
C 1.659 -0.566 2.674
H 0.736 -1.075 2.954
H -1.005 0.836 -1.399
O 1.412 0.493 1.760
H 0.875 -0.499 -2.377
C -0.844 -1.749 0.067
C -3.035 -1.652 1.063
C 0.730 1.385 -0.275
H 3.590 -1.382 -0.517
C 0.869 0.084 0.521
C -4.346 -2.206 1.235
C 3.021 -0.472 -0.347
C -0.489 -0.571 0.718
H 1.629 1.000 -2.928
H 1.730 1.792 -0.444
H 3.440 0.066 0.503
H 0.076 0.506 -3.590
C -2.684 -0.473 1.725
N -5.406 -2.653 1.372
C -1.417 0.059 1.549
H -0.124 -2.241 -0.569
O 1.688 -0.883 -0.090